**Geometry and vibrations, computed (gas phase, Å, at the energy minimum)**

**O=CCOC(=O)/C=C/Cc1ccccc1, C12H12O3**

27
O=CCOC(=O)/C=C/Cc1ccccc1 C12H12O3
O 1.607 -2.502 -3.393
C 2.399 -1.707 -3.823
C 2.520 -0.283 -3.336
O 1.619 0.004 -2.288
C 1.975 -0.527 -1.093
O 3.014 -1.113 -0.921
C 0.938 -0.262 -0.080
C 1.106 -0.702 1.168
C 0.141 -0.509 2.300
C -1.106 0.246 1.936
C -2.219 -0.426 1.433
C -3.362 0.273 1.061
C -3.404 1.657 1.186
C -2.298 2.337 1.683
C -1.157 1.634 2.054
H 3.101 -1.968 -4.635
H 2.269 0.390 -4.156
H 3.553 -0.105 -3.034
H 0.061 0.285 -0.393
H 2.017 -1.248 1.391
H 0.667 0.004 3.110
H -0.121 -1.495 2.694
H -2.188 -1.503 1.332
H -4.219 -0.263 0.677
H -4.293 2.201 0.901
H -2.324 3.413 1.785
H -0.297 2.167 2.440

Frequencies (harmonic, cm-1): 23, 26, 43, 54, 91, 128, 155, 165, 196, 225, 300, 335, 342, 410, 415, 444, 504, 617, 629, 680, 685, 711, 759, 774, 796, 830, 844, 860, 874, 929, 950, 968, 987, 1001, 1006, 1017, 1021, 1051, 1100, 1106, 1123, 1172, 1199, 1204, 1206, 1233, 1300, 1310, 1334, 1338, 1363, 1378, 1397, 1408, 1458, 1474, 1488, 1535, 1634, 1656, 1707, 1783, 1806, 2930, 3028, 3059, 3063, 3115, 3162, 3171, 3172, 3188, 3196, 3209, 3209
Zero-point energy: 134.5 kcal/mol
Entropy at 298.15 K (vibrations below 60 cm^-1 counted as 60): 502.1 J/(mol K)
Rotational constants (GHz): 1.202, 0.261, 0.245

**O=CCOC(=O)/C=C\[N+](=O)[O-], C5H5NO5**

16
O=CCOC(=O)/C=C\[N+](=O)[O-] C5H5NO5
O -1.488 0.912 -2.593
C -1.821 -0.210 -2.319
C -1.565 -0.858 -0.980
O -0.878 0.014 -0.098
C 0.426 0.147 -0.373
O 1.009 -0.418 -1.254
C 1.059 1.177 0.503
C 1.552 0.982 1.717
N 1.481 -0.310 2.383
O 1.912 -0.345 3.527
O 1.006 -1.256 1.773
H -2.357 -0.850 -3.040
H -1.007 -1.783 -1.130
H -2.517 -1.090 -0.504
H 1.149 2.162 0.066
H 2.038 1.728 2.322

Frequencies (harmonic, cm-1): 25, 49, 78, 107, 134, 154, 213, 280, 334, 348, 466, 550, 603, 675, 702, 730, 785, 822, 863, 875, 900, 965, 986, 1103, 1117, 1191, 1263, 1302, 1373, 1394, 1401, 1407, 1461, 1597, 1707, 1797, 1820, 2946, 3067, 3127, 3200, 3263
Zero-point energy: 67.4 kcal/mol
Entropy at 298.15 K (vibrations below 60 cm^-1 counted as 60): 430.9 J/(mol K)
Rotational constants (GHz): 3.116, 0.585, 0.549

**O=CCOC(=O)/C=C\[SiH3], C5H8O3Si**

17
O=CCOC(=O)/C=C\[SiH3] C5H8O3Si
O -2.558 -1.364 -0.233
C -2.431 -1.408 0.961
C -1.744 -0.340 1.777
O -1.249 0.710 0.968
C -0.140 0.394 0.271
O 0.444 -0.657 0.392
C 0.277 1.485 -0.627
C 1.377 1.343 -1.378
Si 2.495 -0.167 -1.418
H -2.827 -2.249 1.558
H -0.946 -0.803 2.359
H -2.468 0.107 2.457
H -0.344 2.370 -0.644
H 1.633 2.177 -2.023
H 3.560 0.173 -2.388
H 3.133 -0.415 -0.116
H 1.787 -1.357 -1.916

Frequencies (harmonic, cm-1): 38, 76, 92, 123, 158, 256, 266, 281, 335, 373, 484, 571, 644, 664, 715, 721, 784, 808, 840, 876, 928, 941, 966, 990, 1015, 1104, 1118, 1171, 1252, 1305, 1387, 1402, 1410, 1461, 1641, 1768, 1805, 2231, 2272, 2281, 2937, 3062, 3121, 3147, 3194
Zero-point energy: 75.8 kcal/mol
Entropy at 298.15 K (vibrations below 60 cm^-1 counted as 60): 416.4 J/(mol K)
Rotational constants (GHz): 2.971, 0.737, 0.682

**O=CCOC(=O)/C=C/c1ccc(C(F)(F)F)cc1, C12H9F3O3**

27
O=CCOC(=O)/C=C/c1ccc(C(F)(F)F)cc1 C12H9F3O3
O 2.515 -3.953 -2.062
C 3.129 -3.487 -2.983
C 2.797 -2.167 -3.637
O 1.691 -1.538 -3.021
C 1.970 -0.982 -1.819
O 3.084 -0.918 -1.365
C 0.740 -0.473 -1.188
C 0.811 0.114 0.013
C -0.307 0.657 0.785
C -1.640 0.556 0.365
C -2.663 1.080 1.135
C -2.369 1.715 2.341
C -3.486 2.310 3.146
F -3.145 2.489 4.425
F -4.577 1.536 3.126
F -3.853 3.508 2.667
C -1.055 1.825 2.774
C -0.033 1.295 1.996
H 3.992 -4.011 -3.431
H 2.516 -2.345 -4.674
H 3.683 -1.531 -3.611
H -0.182 -0.611 -1.734
H 1.794 0.195 0.463
H -1.881 0.058 -0.563
H -3.689 0.992 0.810
H -0.832 2.313 3.711
H 0.992 1.373 2.332

Frequencies (harmonic, cm-1): 5, 18, 30, 50, 60, 93, 130, 134, 146, 176, 197, 260, 269, 301, 356, 384, 400, 408, 418, 503, 508, 586, 599, 626, 646, 684, 704, 750, 764, 781, 808, 849, 853, 855, 879, 890, 968, 977, 992, 1014, 1035, 1090, 1103, 1120, 1129, 1179, 1202, 1209, 1212, 1232, 1300, 1315, 1336, 1348, 1357, 1360, 1395, 1407, 1446, 1459, 1558, 1622, 1666, 1696, 1784, 1805, 2937, 3061, 3119, 3164, 3188, 3195, 3210, 3214, 3217
Zero-point energy: 119.7 kcal/mol
Entropy at 298.15 K (vibrations below 60 cm^-1 counted as 60): 550.9 J/(mol K)
Rotational constants (GHz): 1.544, 0.117, 0.115

**C#CC/C=C/C=C=O, C7H6O**

14
C#CC/C=C/C=C=O C7H6O
C -0.598 -0.608 2.814
C -0.579 -1.113 1.721
C -0.552 -1.712 0.389
C -0.117 -0.774 -0.704
C 0.224 0.505 -0.522
C 0.641 1.387 -1.602
C 0.972 2.647 -1.391
O 1.262 3.756 -1.206
H -0.620 -0.174 3.783
H -1.547 -2.101 0.159
H 0.110 -2.580 0.407
H -0.089 -1.202 -1.700
H 0.192 0.922 0.477
H 0.701 1.047 -2.625

Frequencies (harmonic, cm-1): 74, 77, 156, 166, 233, 310, 324, 381, 510, 590, 606, 644, 655, 678, 783, 888, 961, 983, 1047, 1094, 1152, 1238, 1259, 1337, 1358, 1424, 1477, 1710, 2178, 2183, 3030, 3059, 3157, 3172, 3205, 3464
Zero-point energy: 65.1 kcal/mol
Entropy at 298.15 K (vibrations below 60 cm^-1 counted as 60): 381.3 J/(mol K)
Rotational constants (GHz): 4.498, 0.895, 0.750

**C=CC/C=C/C=C=O, C7H8O**

16
C=CC/C=C/C=C=O C7H8O
C 2.277 -0.211 -2.279
C 1.035 -0.197 -1.799
C 0.596 -0.940 -0.570
C 0.142 -0.004 0.510
C -1.104 0.026 0.997
C -1.547 0.946 2.036
C -2.781 0.945 2.503
O -3.867 0.943 2.914
H 2.549 0.353 -3.159
H 3.055 -0.791 -1.800
H 0.276 0.399 -2.293
H -0.224 -1.617 -0.820
H 1.427 -1.552 -0.212
H 0.879 0.697 0.888
H -1.840 -0.670 0.613
H -0.875 1.672 2.471

Frequencies (harmonic, cm-1): 43, 69, 123, 130, 191, 301, 350, 384, 481, 508, 595, 636, 670, 818, 900, 936, 947, 976, 1020, 1064, 1084, 1132, 1168, 1239, 1286, 1313, 1327, 1332, 1429, 1456, 1481, 1688, 1704, 2181, 3026, 3072, 3141, 3145, 3153, 3157, 3205, 3235
Zero-point energy: 80.2 kcal/mol
Entropy at 298.15 K (vibrations below 60 cm^-1 counted as 60): 388.5 J/(mol K)
Rotational constants (GHz): 11.691, 0.606, 0.604